Relaxed molecules, calculated positions (Å). Atoms in the order of the SMILES, hydrogens last

**O=C(O)N(Cl)OC(F)(F)F**

Bonds of each atom but hydrogen, with their lengths:
O1: C2 1.192
C2: O1 1.192, O3 1.332, N4 1.426
O3: C2 1.332, H11 0.965
N4: C2 1.426, Cl5 1.712, O6 1.405
Cl5: N4 1.712
O6: N4 1.405, C7 1.377
C7: O6 1.377, F8 1.314, F9 1.322, F10 1.321
F8: C7 1.314
F9: C7 1.322
F10: C7 1.321

Angles: O1–C2–O3 127°, O1–C2–N4 123°, O3–C2–N4 110°, C2–N4–Cl5 112°, C2–N4–O6 112°, Cl5–N4–O6 110°, N4–O6–C7 109°, O6–C7–F8 105°, O6–C7–F9 112°, O6–C7–F10 112°, F8–C7–F9 110°, F8–C7–F10 110°, F9–C7–F10 108°

atom	x (Å)	y (Å)	z (Å)
O1	2.265	-1.440	-0.394
C2	1.471	-0.563	-0.246
O3	1.733	0.727	-0.042
N4	0.068	-0.795	-0.142
Cl5	-0.421	-2.211	-0.971
O6	-0.673	0.306	-0.602
C7	-1.562	0.688	0.378
F8	-2.223	1.706	-0.126
F9	-2.406	-0.282	0.684
F10	-0.947	1.064	1.485
H11	2.695	0.801	-0.023

**C#C/C=C\[C@@H](O)c1ccc(C#N)cc1**

Bonds of each atom but hydrogen, with their lengths:
C1: C2 1.208, H15 1.062
C2: C1 1.208, C3 1.426
C3: C2 1.426, C4 1.340, H16 1.081
C4: C3 1.340, C5 1.500, H17 1.084
C5: C4 1.500, O6 1.420, C7 1.509, H18 1.094
O6: C5 1.420, H19 0.959
C7: C5 1.509, C8 1.396, C14 1.391
C8: C7 1.396, C9 1.385, H20 1.083
C9: C8 1.385, C10 1.397, H21 1.080
C10: C9 1.397, C11 1.434, C13 1.395
C11: C10 1.434, N12 1.158
N12: C11 1.158
C13: C10 1.395, C14 1.389, H22 1.080
C14: C7 1.391, C13 1.389, H23 1.079

Angles: C1–C2–C3 179°, C2–C3–C4 124°, C3–C4–C5 125°, C4–C5–O6 110°, C4–C5–C7 110°, O6–C5–C7 108°, C5–C7–C8 119°, C5–C7–C14 122°, C8–C7–C14 120°, C7–C8–C9 121°, C8–C9–C10 120°, C9–C10–C11 120°, C9–C10–C13 120°, C11–C10–C13 120°, C10–C11–N12 180°, C10–C13–C14 120°, C7–C14–C13 120°

C5 [C@@H]: H18, O6, C7 clockwise seen from C4
C3=C4 Z: C2 and C5 on the same side

atom	x (Å)	y (Å)	z (Å)
C1	1.773	3.397	-1.608
C2	0.731	3.183	-1.035
C3	-0.516	2.943	-0.386
C4	-0.710	1.979	0.525
C5	0.350	1.035	1.011
O6	0.371	1.003	2.430
C7	0.077	-0.361	0.506
C8	0.250	-0.628	-0.853
C9	-0.010	-1.890	-1.360
C10	-0.452	-2.900	-0.502
C11	-0.724	-4.209	-1.021
N12	-0.942	-5.266	-1.442
C13	-0.626	-2.639	0.857
C14	-0.361	-1.371	1.357
H15	2.690	3.585	-2.109
H16	-1.342	3.577	-0.678
H17	-1.694	1.842	0.958
H18	1.320	1.358	0.622
H19	0.547	1.894	2.739
H20	0.590	0.159	-1.515
H21	0.125	-2.101	-2.411
H22	-0.965	-3.428	1.512
H23	-0.483	-1.162	2.408

**CC#C[C@@H]1C(=O)NC(=O)[C@H]1CC(C)=O**

Bonds of each atom but hydrogen, with their lengths:
C1: C2 1.459, H15 1.089, H16 1.088, H17 1.088
C2: C1 1.459, C3 1.205
C3: C2 1.205, C4 1.457
C4: C3 1.457, C5 1.533, C10 1.539, H18 1.092
C5: C4 1.533, O6 1.200, N7 1.384
O6: C5 1.200
N7: C5 1.384, C8 1.379, H19 1.007
C8: N7 1.379, O9 1.205, C10 1.519
O9: C8 1.205
C10: C4 1.539, C8 1.519, C11 1.516, H20 1.091
C11: C10 1.516, C12 1.515, H21 1.093, H22 1.092
C12: C11 1.515, C13 1.503, O14 1.212
C13: C12 1.503, H23 1.092, H24 1.085, H25 1.089
O14: C12 1.212

Angles: C1–C2–C3 179°, C2–C3–C4 179°, C3–C4–C5 113°, C3–C4–C10 115°, C5–C4–C10 104°, C4–C5–O6 128°, C4–C5–N7 107°, O6–C5–N7 125°, C5–N7–C8 115°, N7–C8–O9 126°, N7–C8–C10 107°, O9–C8–C10 127°, C4–C10–C8 104°, C4–C10–C11 117°, C8–C10–C11 112°, C10–C11–C12 113°, C11–C12–C13 117°, C11–C12–O14 121°, C13–C12–O14 122°

atom	x (Å)	y (Å)	z (Å)
C1	2.687	-2.411	2.696
C2	1.872	-1.411	2.014
C3	1.214	-0.567	1.460
C4	0.400	0.434	0.784
C5	-0.095	1.541	1.722
O6	0.539	2.145	2.543
N7	-1.428	1.757	1.421
C8	-1.942	0.927	0.447
O9	-3.048	0.998	-0.026
C10	-0.883	-0.116	0.135
C11	-0.815	-0.435	-1.345
C12	-0.566	0.786	-2.206
C13	-0.567	0.571	-3.694
O14	-0.393	1.879	-1.712
H15	3.636	-1.979	3.009
H16	2.175	-2.789	3.578
H17	2.896	-3.251	2.037
H18	0.998	0.954	0.033
H19	-1.954	2.516	1.823
H20	-1.185	-1.016	0.673
H21	-0.033	-1.172	-1.543
H22	-1.755	-0.886	-1.671
H23	-1.584	0.339	-4.016
H24	-0.224	1.469	-4.198
H25	0.059	-0.279	-3.963

**O=[N+]([O-])c1ccc([C@@H]2C=CCC[C@@H]2[N+](=O)[O-])cc1**

Bonds of each atom but hydrogen, with their lengths:
O1: N2 1.221
N2: O1 1.221, O3 1.222, C4 1.469
O3: N2 1.222
C4: N2 1.469, C5 1.385, C18 1.384
C5: C4 1.385, C6 1.388, H19 1.078
C6: C5 1.388, C7 1.395, H20 1.081
C7: C6 1.395, C8 1.518, C17 1.397
C8: C7 1.518, C9 1.505, C13 1.541, H21 1.091
C9: C8 1.505, C10 1.335, H22 1.082
C10: C9 1.335, C11 1.501, H23 1.083
C11: C10 1.501, C12 1.527, H24 1.091, H25 1.094
C12: C11 1.527, C13 1.511, H26 1.089, H27 1.089
C13: C8 1.541, C12 1.511, N14 1.502, H28 1.089
N14: C13 1.502, O15 1.224, O16 1.218
O15: N14 1.224
O16: N14 1.218
C17: C7 1.397, C18 1.387, H29 1.082
C18: C4 1.384, C17 1.387, H30 1.079

Angles: O1–N2–O3 125°, O1–N2–C4 118°, O3–N2–C4 118°, N2–C4–C5 119°, N2–C4–C18 119°, C5–C4–C18 122°, C4–C5–C6 118°, C5–C6–C7 121°, C6–C7–C8 122°, C6–C7–C17 119°, C8–C7–C17 119°, C7–C8–C9 113°, C7–C8–C13 113°, C9–C8–C13 108°, C8–C9–C10 124°, C9–C10–C11 124°, C10–C11–C12 112°, C11–C12–C13 108°, C8–C13–C12 112°, C8–C13–N14 109°, C12–C13–N14 112°, C13–N14–O15 116°, C13–N14–O16 119°, O15–N14–O16 125°, C7–C17–C18 121°, C4–C18–C17 118°

atom	x (Å)	y (Å)	z (Å)
O1	-0.786	-4.988	1.845
N2	-1.525	-4.098	1.455
O3	-2.725	-4.222	1.258
C4	-0.928	-2.779	1.204
C5	-1.750	-1.742	0.795
C6	-1.181	-0.496	0.569
C7	0.188	-0.293	0.745
C8	0.833	1.054	0.473
C9	-0.073	2.208	0.808
C10	-0.647	2.994	-0.106
C11	-0.472	2.818	-1.586
C12	0.151	1.468	-1.935
C13	1.300	1.214	-0.987
N14	2.092	-0.003	-1.371
O15	3.178	-0.133	-0.822
O16	1.606	-0.792	-2.161
C17	0.984	-1.361	1.165
C18	0.433	-2.613	1.395
H19	-2.806	-1.917	0.664
H20	-1.812	0.329	0.269
H21	1.725	1.115	1.099
H22	-0.258	2.380	1.860
H23	-1.269	3.815	0.227
H24	-1.437	2.920	-2.084
H25	0.152	3.630	-1.971
H26	-0.582	0.669	-1.839
H27	0.504	1.459	-2.965
H28	2.025	2.026	-1.023
H29	2.047	-1.213	1.303
H30	1.036	-3.448	1.717